Calculated isomers of C16H21N5O3 (isolated molecules, 298.15 K, ±4 kJ/mol):

| isomer | relative enthalpy (kJ/mol) |
| --- | --- |
| C=C(C(=O)[C@@H]1CC[C@H](C)C1)n1cc(N)nc1[C@@H](OCC#N)C(N)=O | 0.0 |
| CC[C@@H](CCN)c1ncnc(/C=C\CNC(=O)Oc2ccco2)n1 | 2.2 |
| CCOc1cnc(/C=C/N2CNCC[C@@H](C(=O)O)C2)c2c[nH]nc12 | 52.7 |
| CC(C)[C@@H](Oc1cnccc1O)c1ncc(N(C)C)nc1/C=N/O | 143.0 |